# Computed isomers (gas phase, 298.15 K, from a machine-learned potential, ±1.1 kJ/mol)

## C5H8N2

isomer: enthalpy above the lowest of these (kJ/mol)
- C#CCC/N=N/C: 0
- C#CCC/N=N\C: 34

## C8H8BrN

- Br[N@]1C[C@H]1c1ccccc1: 0
- Br[N@]1C[C@@H]1c1ccccc1: 10

## C5H5BrO3

- O=C[C@H](/C=C\Br)C(=O)O: 0
- O=C[C@H](/C=C/Br)C(=O)O: 5

## C15H18N4O4

- CO[C@H]1[C@H](C#CC#Cc2nnno2)C[C@@H](C)N1C(=O)CCCO: 0
- CO[C@H]1[C@@H](C#CC#Cc2nnno2)C[C@@H](C)N1C(=O)CCCO: 6
- CO[C@H]1[C@@H](C#CC#Cc2nnno2)C[C@H](C)N1C(=O)CCCO: 10
- CO[C@H]1[C@H](C#CC#Cc2nnno2)C[C@H](C)N1C(=O)CCCO: 14

## C18H23ClO3

- C=C[C@H]1C[C@H]2O[C@@H](Cc3ccccc3OC)C[C@@]12OCCCl: 0
- C=C[C@H]1C[C@@H]2O[C@H](Cc3ccccc3OC)C[C@]12OCCCl: 3

## C21H29NOS

- CCCSC#Cc1cccc(C[C@H]2CCC[C@H](NC(C)=O)CC2)c1: 0
- CCCSC#Cc1cccc(C[C@H]2CCC[C@@H](NC(C)=O)CC2)c1: 4